**Calculated vibrations (isolated molecules, harmonic)**

COC(=O)[C@@H]1[C@@H](/C=N/O)[C@H]2OCCC[C@@H]2[C@H]1C(=O)OC, C13H19NO6:

Harmonic vibrations (cm^-1): 14, 32, 41, 52, 71, 79, 102, 109, 138, 151, 157, 167, 187, 203, 221, 252, 277, 286, 311, 335, 362, 371, 375, 386, 396, 457, 480, 511, 557, 604, 635, 697, 709, 755, 780, 799, 852, 871, 900, 922, 925, 943, 960, 971, 979, 1015, 1028, 1049, 1058, 1073, 1085, 1129, 1131, 1149, 1160, 1182, 1186, 1186, 1204, 1212, 1214, 1220, 1228, 1247, 1261, 1262, 1278, 1294, 1302, 1308, 1337, 1352, 1366, 1380, 1395, 1398, 1404, 1422, 1438, 1444, 1479, 1480, 1484, 1496, 1497, 1499, 1508, 1509, 1509, 1702, 1788, 1792, 2952, 2986, 3016, 3039, 3041, 3052, 3058, 3065, 3065, 3090, 3098, 3116, 3132, 3143, 3147, 3148, 3179, 3181, 3846
Zero-point energy: 202.8 kcal/mol
Entropy at 298.15 K (vibrations below 60 cm^-1 counted as 60): 611.8 J/(mol K)
Rotational constants (GHz): 0.357, 0.275, 0.246

COC(=O)[C@@H]1[C@H](/C=N/O)[C@@H]2OCCC[C@H]2[C@H]1C(=O)OC, C13H19NO6:

Harmonic vibrations (cm^-1): 29, 48, 62, 69, 75, 84, 107, 112, 137, 151, 156, 173, 180, 193, 223, 259, 274, 295, 321, 328, 343, 359, 380, 404, 406, 459, 490, 517, 550, 606, 644, 682, 696, 778, 800, 826, 845, 878, 884, 896, 926, 948, 954, 966, 983, 989, 1006, 1045, 1062, 1072, 1095, 1099, 1137, 1161, 1169, 1178, 1185, 1185, 1209, 1211, 1220, 1227, 1229, 1247, 1256, 1266, 1287, 1290, 1302, 1314, 1334, 1362, 1365, 1380, 1391, 1397, 1408, 1422, 1424, 1451, 1478, 1480, 1484, 1496, 1496, 1500, 1507, 1508, 1510, 1707, 1780, 1796, 2959, 2988, 3019, 3040, 3048, 3053, 3064, 3064, 3086, 3087, 3093, 3116, 3127, 3138, 3146, 3146, 3178, 3180, 3841
Zero-point energy: 203.0 kcal/mol
Entropy at 298.15 K (vibrations below 60 cm^-1 counted as 60): 608.3 J/(mol K)
Rotational constants (GHz): 0.405, 0.308, 0.208

COC(=O)[C@@H]1[C@@H](NN)CCC[C@@H]1/C=N\c1ccccc1, C15H21N3O2:

Harmonic vibrations (cm^-1): 18, 34, 47, 55, 78, 86, 96, 137, 149, 154, 165, 203, 219, 263, 274, 284, 296, 329, 354, 373, 406, 415, 436, 471, 487, 502, 568, 603, 618, 631, 663, 708, 712, 777, 789, 795, 804, 845, 849, 863, 877, 912, 918, 949, 953, 974, 982, 999, 1004, 1015, 1017, 1044, 1048, 1060, 1075, 1091, 1096, 1128, 1160, 1170, 1179, 1184, 1186, 1202, 1218, 1218, 1235, 1256, 1267, 1289, 1305, 1313, 1315, 1332, 1349, 1357, 1366, 1374, 1394, 1397, 1410, 1443, 1478, 1483, 1489, 1493, 1501, 1505, 1510, 1523, 1527, 1627, 1646, 1678, 1699, 1773, 3025, 3032, 3039, 3042, 3053, 3064, 3075, 3082, 3097, 3099, 3113, 3146, 3177, 3181, 3182, 3192, 3198, 3208, 3463, 3522, 3576
Zero-point energy: 220.3 kcal/mol
Entropy at 298.15 K (vibrations below 60 cm^-1 counted as 60): 591.2 J/(mol K)
Rotational constants (GHz): 0.598, 0.240, 0.194

COC(=O)[C@@H]1[C@@H](C=O)C(F)(F)[C@H](S)C[C@]1(F)OCN, C10H14F3NO4S:

Harmonic vibrations (cm^-1): 44, 65, 72, 86, 90, 100, 112, 144, 148, 163, 173, 192, 213, 221, 225, 237, 274, 294, 298, 309, 343, 361, 387, 415, 424, 450, 497, 527, 550, 586, 603, 633, 696, 702, 727, 779, 804, 815, 851, 882, 912, 931, 950, 956, 990, 1004, 1048, 1061, 1092, 1112, 1139, 1147, 1173, 1180, 1186, 1198, 1220, 1238, 1258, 1274, 1290, 1296, 1316, 1329, 1346, 1353, 1385, 1393, 1407, 1422, 1437, 1478, 1479, 1496, 1504, 1510, 1678, 1779, 1807, 2713, 2996, 3064, 3065, 3069, 3084, 3103, 3106, 3134, 3148, 3171, 3182, 3537, 3630
Zero-point energy: 156.2 kcal/mol
Entropy at 298.15 K (vibrations below 60 cm^-1 counted as 60): 594.4 J/(mol K)
Rotational constants (GHz): 0.431, 0.343, 0.246

COC(=O)[C@@H]1[C@@H](C[C@@H]2NCC[C@@H]3C[C@]34CCCC[C@H]24)CN[C@@H]1C, C19H32N2O2:

Harmonic vibrations (cm^-1): 20, 30, 43, 59, 86, 96, 110, 128, 160, 166, 196, 198, 216, 232, 240, 251, 260, 273, 301, 320, 327, 360, 363, 379, 386, 416, 433, 451, 458, 468, 483, 491, 553, 577, 610, 629, 676, 708, 718, 749, 776, 781, 806, 835, 851, 854, 870, 878, 890, 894, 915, 921, 930, 932, 947, 966, 973, 996, 1006, 1026, 1032, 1053, 1057, 1059, 1063, 1069, 1091, 1092, 1098, 1107, 1120, 1140, 1141, 1148, 1164, 1170, 1174, 1185, 1190, 1191, 1206, 1221, 1226, 1236, 1255, 1269, 1275, 1284, 1296, 1299, 1312, 1323, 1325, 1335, 1340, 1348, 1353, 1364, 1368, 1374, 1378, 1386, 1390, 1395, 1399, 1404, 1409, 1419, 1423, 1454, 1475, 1476, 1479, 1486, 1490, 1493, 1496, 1498, 1502, 1504, 1506, 1508, 1509, 1510, 1514, 1516, 1775, 2935, 2939, 3003, 3014, 3016, 3019, 3024, 3024, 3034, 3039, 3039, 3042, 3047, 3062, 3066, 3070, 3074, 3078, 3080, 3085, 3092, 3103, 3110, 3111, 3115, 3125, 3132, 3143, 3178, 3214, 3479, 3561
Zero-point energy: 312.9 kcal/mol
Entropy at 298.15 K (vibrations below 60 cm^-1 counted as 60): 631.6 J/(mol K)
Rotational constants (GHz): 0.451, 0.174, 0.140